Conformers, calculated (gas phase, atoms numbered as in the SMILES, hydrogens last, from a machine-learned potential, ±0.4 kJ/mol)

**C#C[C@@H]1CC[C@@H]1B(O)O**

{"conformer": "1", "shape": "C5-C6-B7-O8 58°; C6-B7-O8-H17 178°; C6-B7-O9-H18 3°", "delta_e_kj_per_mol": 0.0}
{"conformer": "2", "shape": "C5-C6-B7-O8 -120°; C6-B7-O8-H17 1°; C6-B7-O9-H18 -1°", "delta_e_kj_per_mol": 10.2}
{"conformer": "3", "shape": "C5-C6-B7-O8 -93°; C6-B7-O8-H17 0°; C6-B7-O9-H18 3°", "delta_e_kj_per_mol": 13.4}
{"conformer": "4", "shape": "C5-C6-B7-O8 -21°; C6-B7-O8-H17 -177°; C6-B7-O9-H18 177°", "delta_e_kj_per_mol": 20.3}

**C#C[C@@H]1CC[C@@H]1C#N**

{"conformer": "1", "shape": "differs in other angles", "delta_e_kj_per_mol": 0.0}
{"conformer": "2", "shape": "differs in other angles", "delta_e_kj_per_mol": 0.3}

**C#C[C@@H]1CC[C@H]1[C@@H]1CO1**

{"conformer": "1", "shape": "C5-C6-C7-C8 133°", "delta_e_kj_per_mol": 0.0}
{"conformer": "2", "shape": "C5-C6-C7-C8 -99°", "delta_e_kj_per_mol": 8.8}
{"conformer": "3", "shape": "C5-C6-C7-C8 143°", "delta_e_kj_per_mol": 9.7}
{"conformer": "4", "shape": "C5-C6-C7-C8 -110°", "delta_e_kj_per_mol": 12.9}
{"conformer": "5", "shape": "C5-C6-C7-C8 18°", "delta_e_kj_per_mol": 13.0}

**C#C[C@@H]1CC[C@H]1[C@H]1CO1**

{"conformer": "1", "shape": "C5-C6-C7-C8 -29°", "delta_e_kj_per_mol": 0.0}
{"conformer": "2", "shape": "C5-C6-C7-C8 -156°", "delta_e_kj_per_mol": 4.3}
{"conformer": "3", "shape": "C5-C6-C7-C8 -41°", "delta_e_kj_per_mol": 8.0}
{"conformer": "4", "shape": "C5-C6-C7-C8 80°", "delta_e_kj_per_mol": 11.1}
{"conformer": "5", "shape": "C5-C6-C7-C8 -156°", "delta_e_kj_per_mol": 11.8}